Bond dissociation enthalpies, calculated (gas phase, 298.15 K, ±3 kJ/mol):

COC(=O)c1ccc2c(OC(C)=O)c[nH]c2c1:

| bond | radicals formed | bond dissociation enthalpy (kJ/mol) |
| --- | --- | --- |
| C-O | COC(=O)c1ccc2c([O])c[nH]c2c1 + acetyl radical, C[C]=O | 283.9 |
| C-O | methyl radical, [CH3] + CC(=O)Oc1c[nH]c2cc(C([O])=O)ccc12 | 364.0 |
| N-H | COC(=O)c1ccc2c(c1)[N]C=C2OC(C)=O + hydrogen atom, [H] | 374.9 |
| C-C | COC(=O)c1ccc2c(O[C]=O)c[nH]c2c1 + methyl radical, [CH3] | 398.1 |
| C-H | [CH2]C(=O)Oc1c[nH]c2cc(C(=O)OC)ccc12 + hydrogen atom, [H] | 409.5 |
| C-H | [CH2]OC(=O)c1ccc2c(OC(C)=O)c[nH]c2c1 + hydrogen atom, [H] | 414.2 |
| C-O | methoxy radical, C[O] + CC(=O)Oc1c[nH]c2cc([C]=O)ccc12 | 418.5 |
| C-O | COC(=O)c1ccc2[c]c[nH]c2c1 + CC([O])=O | 438.6 |
| C-C | CO[C]=O + CC(=O)Oc1c[nH]c2c[c]ccc12 | 456.2 |
| C-H | COC(=O)c1c[c]c2c(OC(C)=O)c[nH]c2c1 + hydrogen atom, [H] | 477.1 |
| C-H | COC(=O)c1[c]cc2c(OC(C)=O)c[nH]c2c1 + hydrogen atom, [H] | 477.4 |
| C-H | COC(=O)c1[c]c2[nH]cc(OC(C)=O)c2cc1 + hydrogen atom, [H] | 480.2 |
| C-H | COC(=O)c1ccc2c(OC(C)=O)[c][nH]c2c1 + hydrogen atom, [H] | 501.9 |

COC(=O)c1ccc2c(SC)c[nH]c2c1:

| bond | radicals formed | bond dissociation enthalpy (kJ/mol) |
| --- | --- | --- |
| C-S | COC(=O)c1ccc2c([S])c[nH]c2c1 + methyl radical, [CH3] | 259.9 |
| N-H | COC(=O)c1ccc2c(c1)[N]C=C2SC + hydrogen atom, [H] | 360.5 |
| C-O | methyl radical, [CH3] + CSc1c[nH]c2cc(C([O])=O)ccc12 | 364.0 |
| C-S | COC(=O)c1ccc2[c]c[nH]c2c1 + C[S] | 393.6 |
| C-H | [CH2]Sc1c[nH]c2cc(C(=O)OC)ccc12 + hydrogen atom, [H] | 395.3 |
| C-H | [CH2]OC(=O)c1ccc2c(SC)c[nH]c2c1 + hydrogen atom, [H] | 414.3 |
| C-O | methoxy radical, C[O] + CSc1c[nH]c2cc([C]=O)ccc12 | 418.8 |
| C-C | CO[C]=O + CSc1c[nH]c2c[c]ccc12 | 456.3 |
| C-H | COC(=O)c1c[c]c2c(SC)c[nH]c2c1 + hydrogen atom, [H] | 476.7 |
| C-H | COC(=O)c1[c]cc2c(SC)c[nH]c2c1 + hydrogen atom, [H] | 476.8 |
| C-H | COC(=O)c1[c]c2[nH]cc(SC)c2cc1 + hydrogen atom, [H] | 479.4 |
| C-H | COC(=O)c1ccc2c(SC)[c][nH]c2c1 + hydrogen atom, [H] | 502.0 |